Deprotonation enthalpies (calculated, isolated molecules, 298.15 K, ±1.8 kJ/mol):

**C#CC[SiH2]C#C**

ion formed: atom, deprotonation enthalpy (kJ/mol)
- [C-]#C[SiH2]CC#C: C, 1521
- [C-]#CC[SiH2]C#C: C, 1571

**C#CC[SiH2]CSC**

- [C-]#CC[SiH2]CSC: C, 1560

**C#CC[SiH2]OC**

- [C-]#CC[SiH2]OC: C, 1570